**Electron affinities of radicals (computed, gas phase, 298.15 K, ±0.02 eV)**

radical: anion; electron affinity (eV)
CCc1cncc([S])c1: CCc1cncc([S-])c1; 2.575